Calculated electron affinities of radicals (gas phase, 298.15 K, machine-learned potential, ±0.5 kcal/mol)

radical: anion; electron affinity (kcal/mol)
- [CH2]S(=O)CC[N+](=O)[O-]: [CH2-]S(=O)CC[N+](=O)[O-]; 51.5
- CS(=O)[CH]C[N+](=O)[O-]: CS(=O)[CH-]C[N+](=O)[O-]; 53.6